**Conformers, computed (gas phase, atoms numbered as in the SMILES, hydrogens last, machine-learned potential, ±0.1 kcal/mol)**

CC/C=C\[C@@H](O)CN:

conformer: shape | energy above the lowest (kcal/mol)
1: C1-C2-C3-C4 -122°; C3-C4-C5-O6 145°; C4-C5-O6-H17 158°; C4-C5-C7-N8 -172°; C5-C7-N8-H20 -80°; hydrogen bond O6-H···N8 2.15 Å | 0.00
2: C1-C2-C3-C4 112°; C3-C4-C5-O6 146°; C4-C5-O6-H17 158°; C4-C5-C7-N8 -171°; C5-C7-N8-H20 -80°; hydrogen bond O6-H···N8 2.14 Å | 0.07
3: C1-C2-C3-C4 113°; C3-C4-C5-O6 123°; C4-C5-O6-H17 -52°; C4-C5-C7-N8 -177°; C5-C7-N8-H20 53° | 1.30
4: C1-C2-C3-C4 110°; C3-C4-C5-O6 131°; C4-C5-O6-H17 -53°; C4-C5-C7-N8 65°; C5-C7-N8-H20 -70° | 1.37
5: C1-C2-C3-C4 110°; C3-C4-C5-O6 109°; C4-C5-O6-H17 -41°; C4-C5-C7-N8 -59°; C5-C7-N8-H20 -63° | 1.82

CC/C=C/[C@@H](O)CO:

1: C1-C2-C3-C4 119°; C3-C4-C5-O6 121°; C4-C5-O6-H17 -60°; C4-C5-C7-O8 -178°; C5-C7-O8-H20 49°; hydrogen bond O8-H···O6 2.23 Å | 0.00
2: C1-C2-C3-C4 1°; C3-C4-C5-O6 121°; C4-C5-O6-H17 -58°; C4-C5-C7-O8 -178°; C5-C7-O8-H20 50° | 0.03
3: C1-C2-C3-C4 119°; C3-C4-C5-O6 113°; C4-C5-O6-H17 -43°; C4-C5-C7-O8 -61°; C5-C7-O8-H20 -53° | 0.31
4: C1-C2-C3-C4 1°; C3-C4-C5-O6 113°; C4-C5-O6-H17 -43°; C4-C5-C7-O8 -62°; C5-C7-O8-H20 -52° | 0.33
5: C1-C2-C3-C4 2°; C3-C4-C5-O6 -5°; C4-C5-O6-H17 85°; C4-C5-C7-O8 -68°; C5-C7-O8-H20 60°; hydrogen bond O6-H···O8 2.25 Å | 0.46

CC/C=C/[C@@H](O)OC(C)=O:

1: C1-C2-C3-C4 119°; C3-C4-C5-O6 9°; C4-C5-O6-H19 -171°; C4-C5-O7-C8 174°; C5-O7-C8-C9 -179°; hydrogen bond O6-H···O10 2.14 Å | 0.00
2: C1-C2-C3-C4 -2°; C3-C4-C5-O6 123°; C4-C5-O6-H19 -173°; C4-C5-O7-C8 176°; C5-O7-C8-C9 -179°; hydrogen bond O6-H···O10 2.12 Å | 0.00
3: C1-C2-C3-C4 117°; C3-C4-C5-O6 124°; C4-C5-O6-H19 -173°; C4-C5-O7-C8 176°; C5-O7-C8-C9 -179°; hydrogen bond O6-H···O10 2.12 Å | 0.04
4: C1-C2-C3-C4 -2°; C3-C4-C5-O6 121°; C4-C5-O6-H19 57°; C4-C5-O7-C8 -70°; C5-O7-C8-C9 179°; hydrogen bond O6-H···O10 2.07 Å | 1.59
5: C1-C2-C3-C4 116°; C3-C4-C5-O6 119°; C4-C5-O6-H19 58°; C4-C5-O7-C8 -71°; C5-O7-C8-C9 179°; hydrogen bond O6-H···O10 2.07 Å | 1.65

CC/C=C\[C@@H](O)OC(C)=O:

1: C1-C2-C3-C4 -119°; C3-C4-C5-O6 134°; C4-C5-O6-H19 -173°; C4-C5-O7-C8 176°; C5-O7-C8-C9 -179°; hydrogen bond O6-H···O10 2.14 Å | 0.00
2: C1-C2-C3-C4 114°; C3-C4-C5-O6 128°; C4-C5-O6-H19 -173°; C4-C5-O7-C8 176°; C5-O7-C8-C9 -179°; hydrogen bond O6-H···O10 2.15 Å | 0.06
3: C1-C2-C3-C4 -112°; C3-C4-C5-O6 -61°; C4-C5-O6-H19 -170°; C4-C5-O7-C8 173°; C5-O7-C8-C9 -179°; hydrogen bond O6-H···O10 2.14 Å | 1.27
4: C1-C2-C3-C4 -109°; C3-C4-C5-O6 126°; C4-C5-O6-H19 57°; C4-C5-O7-C8 -70°; C5-O7-C8-C9 179°; hydrogen bond O6-H···O10 2.07 Å | 1.78
5: C1-C2-C3-C4 121°; C3-C4-C5-O6 131°; C4-C5-O6-H19 56°; C4-C5-O7-C8 -70°; C5-O7-C8-C9 -180°; hydrogen bond O6-H···O10 2.08 Å | 1.80

CC/C=C/[C@@H](O)Oc1ccccc1:

1: C1-C2-C3-C4 120°; C3-C4-C5-O6 16°; C4-C5-O6-H22 54°; C4-C5-O7-C8 164°; C5-O7-C8-C9 -169° | 0.00
2: C1-C2-C3-C4 -119°; C3-C4-C5-O6 -126°; C4-C5-O6-H22 53°; C4-C5-O7-C8 163°; C5-O7-C8-C9 14° | 0.04
3: C1-C2-C3-C4 0°; C3-C4-C5-O6 -125°; C4-C5-O6-H22 52°; C4-C5-O7-C8 162°; C5-O7-C8-C9 -164° | 0.05
4: C1-C2-C3-C4 121°; C3-C4-C5-O6 -124°; C4-C5-O6-H22 51°; C4-C5-O7-C8 163°; C5-O7-C8-C9 15° | 0.06
5: C1-C2-C3-C4 -119°; C3-C4-C5-O6 110°; C4-C5-O6-H22 54°; C4-C5-O7-C8 163°; C5-O7-C8-C9 -166° | 0.63

CC/C=C\[C@@H](O)Oc1ccccc1:

1: C1-C2-C3-C4 -114°; C3-C4-C5-O6 66°; C4-C5-O6-H22 45°; C4-C5-O7-C8 163°; C5-O7-C8-C9 14° | 0.00
2: C1-C2-C3-C4 123°; C3-C4-C5-O6 71°; C4-C5-O6-H22 42°; C4-C5-O7-C8 164°; C5-O7-C8-C9 13° | 0.14
3: C1-C2-C3-C4 118°; C3-C4-C5-O6 71°; C4-C5-O6-H22 43°; C4-C5-O7-C8 163°; C5-O7-C8-C9 -166° | 0.14